## Acidities, computed (isolated molecules, 298.15 K, ±0.5 kcal/mol)

### CCCNC(=O)C(N)CC

ion formed: atom, deprotonation enthalpy (kcal/mol)
CCC[N-]C(=O)C(N)CC: N, 356.3
CCCNC(=O)[C-](N)CC: C, 376.9
CCCNC(=O)C([NH-])CC: N, 377.3

### OCC1CCOC1

[O-]CC1CCOC1: O, 371.2

### CC(=O)OCCC(C)[N+](=O)[O-]

CC(=O)OCC[C-](C)[N+](=O)[O-]: C, 350.7
[CH2-]C(=O)OCCC(C)[N+](=O)[O-]: C, 363.8